**Bonds broken and formed (computed, isolated molecules, 298.15 K, bond dissociation enthalpies in kJ/mol, from a machine-learned potential, ±1.8 kJ/mol)**

FC1CCC(S)C1 + [H][H] -> SC1CCCC1 + F; broken C-F in FC1CCC(S)C1 470.8, H-H in [H][H] 435.4; formed C-H in SC1CCCC1 403.0, F-H in F 570.3; ΔH 906.2 - 973.3 = -67.1 kJ/mol